**Enthalpies of isomers of C9H11NO2, calculated (isolated molecules, 298.15 K, ±0.9 kJ/mol)**

| isomer | enthalpy above the lowest of these (kJ/mol) |
| --- | --- |
| O=[N+]([O-])[C@@H]1C=C[C@H](C2CC2)C=C1 | 0 |
| O=[N+]([O-])[C@@H]1C=C[C@@H](C2CC2)C=C1 | 1 |